Calculated acidities (isolated molecules, 298.15 K, ±1.8 kJ/mol)

O=CC(=O)B(O)O

| ion formed | atom | deprotonation enthalpy (kJ/mol) |
| --- | --- | --- |
| O=CC(=O)B([O-])O | O | 1442 |

O=CC(=O)C(=O)CCO

| ion formed | atom | deprotonation enthalpy (kJ/mol) |
| --- | --- | --- |
| O=CC(=O)C(=O)[CH-]CO | C | 1400 |

O=CC(=O)C1CC1

| ion formed | atom | deprotonation enthalpy (kJ/mol) |
| --- | --- | --- |
| O=CC(=O)[C-]1CC1 | C | 1535 |

O=CC(=O)C1CO1

| ion formed | atom | deprotonation enthalpy (kJ/mol) |
| --- | --- | --- |
| O=CC(=O)[C-]1CO1 | C | 1502 |